## Calculated geometry (isolated molecules, Å, at the energy minimum)

### NCCC(=O)C[N+](=O)[O-], C4H8N2O3

17
C4H8N2O3
N 2.072 -0.582 -1.355
C 0.649 -0.694 -1.661
C -0.164 0.115 -0.669
C -0.058 -0.417 0.732
O 0.533 -1.428 1.029
C -0.696 0.378 1.874
N -1.694 1.362 1.384
O -1.341 2.527 1.278
O -2.794 0.923 1.083
H 2.624 -0.908 -2.136
H 2.295 -1.177 -0.568
H 0.480 -0.280 -2.654
H 0.283 -1.725 -1.667
H 0.168 1.157 -0.662
H -1.224 0.124 -0.939
H 0.079 0.933 2.395
H -1.209 -0.309 2.538

Rotational constants (GHz): 3.146, 0.912, 0.834

### C=C(C)[C@H](N)C(=O)NCCF, C7H13FN2O

24
C7H13FN2O
C -0.052 0.976 2.215
C 0.936 0.472 1.474
C 1.879 -0.577 1.979
C 1.162 0.915 0.042
N 0.544 2.210 -0.223
C 0.574 -0.167 -0.868
O 1.152 -1.228 -1.049
N -0.620 0.139 -1.417
C -1.379 -0.858 -2.134
C -2.237 -1.691 -1.216
F -3.206 -0.881 -0.634
H -0.199 0.640 3.232
H -0.737 1.716 1.827
H 1.872 -1.443 1.317
H 2.901 -0.195 1.993
H 1.609 -0.889 2.985
H 2.240 0.896 -0.148
H 0.781 2.855 0.519
H 0.900 2.596 -1.087
H -1.051 0.995 -1.107
H -0.674 -1.512 -2.645
H -2.006 -0.365 -2.874
H -2.750 -2.478 -1.768
H -1.640 -2.125 -0.415

Rotational constants (GHz): 1.494, 0.671, 0.643

### CC(=O)C[C@H](O)c1ccccc1, C10H12O2

24
C10H12O2
C -0.415 -0.393 -3.861
C -1.118 -0.283 -2.537
O -2.328 -0.366 -2.450
C -0.247 -0.058 -1.322
C -1.002 -0.196 -0.000
O -2.036 0.764 0.083
C -0.058 -0.003 1.157
C 0.117 1.254 1.731
C 1.036 1.430 2.761
C 1.788 0.355 3.223
C 1.612 -0.903 2.656
C 0.691 -1.079 1.630
H 0.240 -1.265 -3.855
H 0.217 0.481 -4.020
H -1.141 -0.482 -4.663
H 0.175 0.949 -1.389
H 0.599 -0.749 -1.358
H -1.423 -1.206 0.053
H -2.621 0.573 -0.659
H -0.480 2.081 1.378
H 1.161 2.407 3.205
H 2.501 0.494 4.023
H 2.185 -1.746 3.017
H 0.547 -2.062 1.198

Rotational constants (GHz): 2.288, 0.463, 0.431

### C=CNNc1cc2c(c(/C=N\O)c1C)CC2, C12H15N3O

31
C12H15N3O
C -3.509 0.084 -0.346
C -3.362 0.044 -1.674
N -2.195 0.337 -2.375
N -1.201 1.057 -1.708
C -0.279 0.281 -0.964
C -0.141 -1.089 -1.214
C 0.832 -1.736 -0.479
C 1.613 -1.087 0.459
C 1.467 0.265 0.738
C 2.324 0.885 1.766
N 1.977 1.526 2.817
O 0.586 1.644 2.928
C 0.512 0.967 -0.016
C 0.336 2.453 0.127
C 2.366 -2.345 0.852
C 1.478 -3.084 -0.217
H -2.704 0.365 0.318
H -4.450 -0.208 0.089
H -4.171 -0.277 -2.318
H -2.344 0.704 -3.300
H -1.609 1.794 -1.145
H -0.777 -1.571 -1.941
H 3.397 0.749 1.694
H 0.494 2.106 3.764
H 1.134 2.886 0.722
H -0.605 2.701 0.625
H 0.336 2.931 -0.854
H 2.212 -2.683 1.876
H 3.433 -2.346 0.632
H 2.033 -3.508 -1.053
H 0.818 -3.844 0.196

Rotational constants (GHz): 0.699, 0.421, 0.306

### O[C@]12CNCN[C@]13[C@@H](/C=N/c1cnno1)CO[C@H]3[C@@H]2OC(F)(F)F, C12H14F3N5O4

38
C12H14F3N5O4
O -0.982 1.240 2.362
C -1.071 0.134 1.496
C -0.799 -1.158 2.252
N -0.515 -2.316 1.419
C 0.378 -1.945 0.343
N -0.210 -0.898 -0.481
C -0.257 0.388 0.188
C 0.842 1.365 -0.288
C 2.192 0.761 -0.419
N 2.523 0.107 -1.471
C 3.756 -0.512 -1.500
C 4.326 -1.237 -2.497
N 5.553 -1.648 -2.044
N 5.758 -1.234 -0.878
O 4.604 -0.478 -0.465
C 0.164 1.811 -1.649
O -1.219 1.361 -1.669
C -1.450 1.169 -0.299
C -2.339 0.255 0.556
O -3.428 0.861 1.249
C -4.592 0.891 0.579
F -5.056 -0.334 0.316
F -4.485 1.525 -0.588
F -5.480 1.521 1.325
H -1.844 1.374 2.766
H 0.072 -0.961 2.883
H -1.637 -1.379 2.914
H -1.373 -2.668 1.012
H 0.568 -2.810 -0.288
H 1.329 -1.641 0.804
H 0.225 -0.831 -1.390
H 0.887 2.203 0.406
H 2.863 0.842 0.437
H 3.953 -1.481 -3.473
H 0.664 1.376 -2.508
H 0.184 2.899 -1.719
H -1.475 2.135 0.215
H -2.628 -0.689 0.108

Rotational constants (GHz): 0.625, 0.114, 0.107

### O[C@]12CNCN[C@]13[C@@H](OC[C@H]3/C=N/c1cnno1)[C@@H]2OC(F)(F)F, C12H14F3N5O4

38
C12H14F3N5O4
O 1.555 0.975 -2.267
C 1.489 0.246 -1.053
C 1.563 -1.231 -1.362
N 0.407 -1.527 -2.224
C -0.858 -1.012 -1.741
N -0.846 0.450 -1.412
C 0.148 0.624 -0.369
C 0.856 1.925 0.119
O 0.442 2.230 1.419
C 0.286 0.985 2.081
C -0.215 -0.023 1.018
C -1.696 -0.123 1.160
N -2.271 -1.251 1.341
C -3.646 -1.268 1.481
C -4.466 -2.313 1.758
N -5.747 -1.821 1.783
N -5.757 -0.591 1.543
O -4.395 -0.168 1.335
C 2.194 1.137 -0.021
O 3.292 1.928 -0.434
C 4.477 1.307 -0.408
F 5.393 2.131 -0.872
F 4.489 0.192 -1.148
F 4.833 0.938 0.832
H 0.635 1.072 -2.555
H 1.504 -1.838 -0.457
H 2.473 -1.493 -1.897
H 0.599 -1.153 -3.144
H -1.609 -1.165 -2.512
H -1.138 -1.600 -0.864
H -1.774 0.777 -1.174
H 0.815 2.807 -0.510
H -0.428 1.130 2.890
H 1.229 0.655 2.520
H 0.216 -1.011 1.167
H -2.257 0.815 1.140
H -4.234 -3.345 1.937
H 2.444 0.608 0.897

Rotational constants (GHz): 0.634, 0.114, 0.106